Proton affinities, computed (isolated molecules, 298.15 K, machine-learned potential, ±1.9 kJ/mol):

CCOc1nncs1:

| ion formed | atom | proton affinity (kJ/mol) |
| --- | --- | --- |
| CCOc1[nH+]ncs1 | N | 907.3 |
| CCOc1n[nH+]cs1 | N | 903.8 |
| CC[OH+]c1nncs1 | O | 720.5 |

CCOc1nnn[nH]1:

| ion formed | atom | proton affinity (kJ/mol) |
| --- | --- | --- |
| CCOc1n[nH+]n[nH]1 | N | 875.1 |
| CCOc1[nH]nn[nH+]1 | N | 873.3 |
| CCOc1nn[nH+][nH]1 | N | 819.8 |
| CC[OH+]c1nnn[nH]1 | O | 675.9 |

CCOc1nnns1:

| ion formed | atom | proton affinity (kJ/mol) |
| --- | --- | --- |
| CCOc1[nH+]nns1 | N | 857.1 |
| CCOc1n[nH+]ns1 | N | 851.6 |
| CCOc1nn[nH+]s1 | N | 830.7 |
| CC[OH+]c1nnns1 | O | 678.6 |

CCOc1nnsn1:

| ion formed | atom | proton affinity (kJ/mol) |
| --- | --- | --- |
| CCOc1nsn[nH+]1 | N | 855.4 |
| CCOc1nns[nH+]1 | N | 817.0 |
| CCOc1n[nH+]sn1 | N | 811.9 |
| CC[OH+]c1nnsn1 | O | 717.9 |

CCOc1nonc1O:

| ion formed | atom | proton affinity (kJ/mol) |
| --- | --- | --- |
| CCOc1no[nH+]c1O | N | 824.0 |
| CCOc1[nH+]onc1O | N | 822.3 |
| CC[OH+]c1nonc1O | O | 707.9 |
| CCOc1nonc1[OH2+] | O | 651.4 |

CCP(C)C1CC1:

| ion formed | atom | proton affinity (kJ/mol) |
| --- | --- | --- |
| CC[PH+](C)C1CC1 | P | 969.0 |